Conformers (calculated, gas phase, atoms numbered as in the SMILES, hydrogens last, ±0.4 kJ/mol):

Clc1cccc(CN[C@@H]2CC[C@H]3CCNC[C@@H]32)c1:

conformer,shape,ΔE (kJ/mol)
1,C5-C6-C7-N8 101°; C6-C7-N8-C9 -61°; C7-N8-C9-C10 -73°; C11 on C12 equatorial; C9 on C17 equatorial,0.00
2,C5-C6-C7-N8 -75°; C6-C7-N8-C9 -60°; C7-N8-C9-C10 -73°; C11 on C12 equatorial; C9 on C17 equatorial,1.34
3,C5-C6-C7-N8 -55°; C6-C7-N8-C9 180°; C7-N8-C9-C10 -77°; C11 on C12 equatorial; C9 on C17 equatorial,1.49
4,C5-C6-C7-N8 29°; C6-C7-N8-C9 95°; C7-N8-C9-C10 -70°; C11 on C12 equatorial; C9 on C17 equatorial,2.31
5,C5-C6-C7-N8 -123°; C6-C7-N8-C9 82°; C7-N8-C9-C10 -81°; C11 on C12 equatorial; C9 on C17 equatorial,6.05

ClCSCCl:

conformer,shape,ΔE (kJ/mol)
1,Cl1-C2-S3-C4 -66°; C2-S3-C4-Cl5 -66°,0.00
2,Cl1-C2-S3-C4 -81°; C2-S3-C4-Cl5 81°,12.42
3,Cl1-C2-S3-C4 -69°; C2-S3-C4-Cl5 -177°,13.88
4,Cl1-C2-S3-C4 179°; C2-S3-C4-Cl5 -179°,27.83

CCOc1cncc(CCC[C@@H]2CCN[C@@](C)(S(N)(=O)=O)CC2)n1:

conformer,shape,ΔE (kJ/mol)
1,C1-C2-O3-C4 80°; C2-O3-C4-C5 -179°; C7-C8-C9-C10 114°; C8-C9-C10-C11 179°; C9-C10-C11-C12 -178°,0.00
2,C1-C2-O3-C4 -178°; C2-O3-C4-C5 179°; C7-C8-C9-C10 -8°; C8-C9-C10-C11 -178°; C9-C10-C11-C12 -175°,2.62
3,C1-C2-O3-C4 -179°; C2-O3-C4-C5 180°; C7-C8-C9-C10 -176°; C8-C9-C10-C11 179°; C9-C10-C11-C12 -173°,4.01
4,C1-C2-O3-C4 81°; C2-O3-C4-C5 -179°; C7-C8-C9-C10 28°; C8-C9-C10-C11 64°; C9-C10-C11-C12 -172°,5.25
5,C1-C2-O3-C4 -179°; C2-O3-C4-C5 180°; C7-C8-C9-C10 120°; C8-C9-C10-C11 -53°; C9-C10-C11-C12 -52°,5.95

CCOc1cncc(CCC[C@@H]2CCN[C@](C)(S(N)(=O)=O)CC2)n1:

conformer,shape,ΔE (kJ/mol)
1,C1-C2-O3-C4 176°; C2-O3-C4-C5 -177°; C7-C8-C9-C10 133°; C8-C9-C10-C11 -65°; C9-C10-C11-C12 155°,0.00
2,C1-C2-O3-C4 81°; C2-O3-C4-C5 -179°; C7-C8-C9-C10 -111°; C8-C9-C10-C11 -177°; C9-C10-C11-C12 173°,3.89
3,C1-C2-O3-C4 82°; C2-O3-C4-C5 -170°; C7-C8-C9-C10 161°; C8-C9-C10-C11 -65°; C9-C10-C11-C12 178°,6.77
4,C1-C2-O3-C4 -78°; C2-O3-C4-C5 176°; C7-C8-C9-C10 -136°; C8-C9-C10-C11 61°; C9-C10-C11-C12 -169°,9.75
5,C1-C2-O3-C4 80°; C2-O3-C4-C5 -179°; C7-C8-C9-C10 -21°; C8-C9-C10-C11 -67°; C9-C10-C11-C12 -176°,12.18

C=C[C@@H]1CCC=C[C@@H]1[N+](=O)[O-]:

conformer,shape,ΔE (kJ/mol)
1,C1-C2-C3-C4 -120°; C7-C8-N9-O10 -16°,0.00
2,C1-C2-C3-C4 -123°; C7-C8-N9-O10 -69°,0.59
3,C1-C2-C3-C4 8°; C7-C8-N9-O10 128°,0.99
4,C1-C2-C3-C4 147°; C7-C8-N9-O10 101°,5.92

C=C[C@@H]1CCC=C[C@H]1[N+](=O)[O-]:

conformer,shape,ΔE (kJ/mol)
1,C1-C2-C3-C4 -126°; C7-C8-N9-O10 69°,0.00
2,C1-C2-C3-C4 113°; C7-C8-N9-O10 -68°,4.57
3,C1-C2-C3-C4 -115°; C7-C8-N9-O10 73°,7.28
4,C1-C2-C3-C4 -15°; C7-C8-N9-O10 69°,11.04